**Conformers of O=S(=O)(Nc1cnc(OC(F)(F)F)cn1)c1ccnnn1, calculated (isolated molecules, atoms numbered as in the SMILES, hydrogens last, machine-learned potential, ±0.1 kcal/mol)**

conformer	shape	energy above the lowest (kcal/mol)
1	O1-S2-N4-C5 49°; S2-N4-C5-C6 -54°; N7-C8-O9-C10 0°; C8-O9-C10-F11 62°; O1-S2-C16-C17 121°	0.00
2	O1-S2-N4-C5 -153°; S2-N4-C5-C6 -27°; N7-C8-O9-C10 -3°; C8-O9-C10-F11 63°; O1-S2-C16-C17 11°	0.32
3	O1-S2-N4-C5 13°; S2-N4-C5-C6 38°; N7-C8-O9-C10 -2°; C8-O9-C10-F11 -179°; O1-S2-C16-C17 122°	0.33